Geometry (computed, isolated molecules, Å, at the energy minimum)

37
C12H13ClF5N3O2S
S 1.4902 -0.2270 -3.3361
N -1.5748 1.7933 2.5019
C -0.7295 -2.6373 0.6587
F 2.5498 1.7470 1.5617
H -2.4803 0.5157 -1.3633
H -2.1767 2.0353 0.5595
C -1.3803 -1.5957 -0.2893
H 0.5982 -2.0689 -2.0755
H -1.1764 0.1633 -2.4990
C -1.4968 -3.0442 1.8766
H -1.0951 1.6093 -1.4907
H -1.7407 -2.1711 2.4772
O 0.3314 -3.1082 0.3329
Cl -0.3186 0.7837 4.5924
H -0.8953 -3.7429 2.4482
H 2.2541 -1.7277 -1.6094
H 2.4411 1.8949 -2.6811
N -0.2683 0.0031 2.0305
C 1.6229 0.9246 -0.9319
C 1.5602 1.3222 -2.4019
O 1.1247 2.0106 -0.1271
C 1.2953 -1.2737 -1.8499
C 0.8614 -0.3887 -0.6770
C -1.4034 0.5661 -1.5157
C -0.7479 0.8721 2.9519
H 0.6774 1.9249 -2.5970
C -0.6659 -0.2250 -0.4309
H 2.6626 0.7355 -0.6653
F -2.6553 -1.3578 0.1358
C -0.8421 0.4258 0.9162
H 1.2608 -0.8228 0.2377
F 3.0473 3.1210 -0.0070
C 2.0237 2.5964 0.6779
F -1.5080 -2.1844 -1.5062
F 1.4165 3.5663 1.3340
N -1.6276 1.4752 1.1859
H -2.4346 -3.5112 1.5751

Structure: CC(=O)C(F)(F)[C@@](C)(c1nc(Cl)n[nH]1)[C@H]1CSC[C@H]1OC(F)(F)F

36
C14H14F2N4O2
C 4.2174 1.4500 0.0804
H 1.2090 2.7168 -0.8104
N -3.3276 -1.6754 2.0093
C 3.0603 1.4531 1.0308
C 2.2842 0.1287 1.1998
C -0.7867 -1.4112 -1.8851
C -0.7919 -1.4296 -0.5145
F 3.0866 -0.8875 0.7733
H -5.3611 -1.8260 1.7184
H 1.2489 -1.8960 -0.2217
N -4.4415 -1.7161 -0.1144
H 3.8929 1.0702 -0.8868
C -2.0062 -1.4833 -2.6016
C -3.2315 -1.6105 -0.7048
C 0.4714 -1.3277 0.2843
C -4.4192 -1.7421 1.1950
H 0.2916 1.9471 -2.1239
N -2.1573 -1.5754 1.4557
H 4.6049 2.4598 -0.0075
F 2.0463 -0.0936 2.5128
H -1.9795 -1.4613 -3.6847
C -0.0675 1.0715 1.0630
O 1.2457 0.6426 -0.8764
N -3.1994 -1.5757 -2.0599
H 0.3245 -1.7416 1.2802
H -0.8084 0.5185 1.6342
O 2.6975 2.4218 1.6528
H -1.4565 1.2623 -0.6007
C 0.5509 1.8831 -1.0693
C 0.9594 0.1223 0.4236
H 4.9933 0.7803 0.4491
C -2.0723 -1.5401 0.0993
C -0.6446 1.8218 -0.1368
H -1.0129 2.8100 0.1287
H 0.1452 -1.3317 -2.4262
H 0.4336 1.7648 1.7340

Structure: CC(=O)C(F)(F)[C@@]1(Cc2ccnc3ncnnc23)CCCO1

49
C16H25F2N2O3P
C 1.0688 -1.9645 0.5776
C -3.6605 -1.3494 2.9945
H -0.1715 4.8270 0.2998
H -2.2353 -2.7784 -0.1050
H 3.0413 -1.1692 0.2034
C -3.5625 0.5058 1.7527
C -0.8817 4.3876 1.0007
H -0.2539 -3.3171 -1.7406
H 1.5031 -2.9525 0.3950
H 1.2267 -1.6963 -3.2240
H 0.9911 0.1942 -1.5346
H 5.1459 2.6387 -1.3782
C 1.2687 -1.8455 -2.1462
H -1.4228 5.1923 1.4946
N -3.7106 1.6709 1.0138
P -2.0421 3.3367 0.0650
H 0.9421 -1.8644 1.6552
C -1.3327 -2.7753 0.5156
N -1.6518 -2.3866 1.8925
H -1.7775 -3.1711 2.5094
C 3.4936 1.3131 -1.4942
H -0.9538 -3.7990 0.5492
H -0.2781 1.6678 0.3626
C 2.0028 -0.8661 0.0538
C -2.6442 -1.4500 2.0945
C -4.2387 -0.0534 2.7844
H -1.4354 1.2154 -0.9150
C -0.1130 -2.2408 -1.6070
F 2.7454 0.2629 -3.4157
H 5.5429 0.9251 -1.0850
H 5.2306 1.4614 -2.7234
O -2.5770 -0.3417 1.3147
H -4.5863 2.1114 1.2697
O 2.7115 2.0528 -0.9482
C -0.2795 -1.8818 -0.1230
C -0.8737 2.0377 -0.4730
C 4.9493 1.6161 -1.6824
O -2.6874 2.6256 1.4408
H -0.2072 2.4552 -1.2297
H 1.9885 -2.6451 -1.9635
H -0.6342 -0.8526 -0.0449
H -0.3364 3.8048 1.7430
H 1.8486 0.0526 0.6195
H -5.0525 0.3983 3.3236
F 4.0058 -0.9183 -2.0860
H -3.9485 -2.0918 3.7171
C 2.9839 -0.0124 -2.0949
H -0.8951 -1.7483 -2.1882
C 1.7533 -0.5819 -1.4400

Structure: CC(=O)C(F)(F)[C@H]1CC[C@@H](CNc2ccc(NOP(C)C)o2)CC1

39
C12H17F5N4O
H 2.1039 -2.8878 0.5714
C -2.3027 0.0537 -0.5189
H 1.4476 -0.4991 -1.9156
O -1.9915 -1.0133 2.1246
H 2.9587 0.4908 -0.1803
H -4.7412 0.2465 2.6430
F 2.8443 2.3990 -3.8592
H 1.1106 -0.1398 2.5826
F -4.5368 0.0813 0.0620
H 1.5383 2.5078 0.1790
N 1.6307 1.5727 -2.1782
F 2.1037 0.3968 -4.1138
H -4.0212 -1.0396 3.6499
C 1.4336 1.6223 0.8022
H 0.8281 2.0753 -2.5460
C -2.3422 1.0795 -1.4255
H 2.8240 -0.5642 2.3616
C 2.5396 1.2890 -3.1933
N -1.0750 1.3489 -1.8822
N -0.9851 -0.3206 -0.4322
H -3.2016 1.6270 -1.7673
C 1.7909 -0.8371 2.1041
C 2.3824 -1.9474 0.1003
H 2.0479 1.7600 1.6884
H 3.4549 -1.7766 0.2672
H -0.5346 -0.9312 0.2402
H 2.2184 -2.0482 -0.9696
H 1.5901 -1.8286 2.5053
C 1.1955 0.4236 -1.3896
C -3.3838 -0.6098 0.2387
N 1.5718 -0.8711 0.6620
F 3.6652 0.7629 -2.6937
C 1.8767 0.4098 -0.0014
H 0.3916 1.5379 1.1116
H -5.0845 -1.4292 2.2659
F -3.6184 -1.8779 -0.2296
C -3.1191 -0.7981 1.7491
C -0.2942 0.4909 -1.2582
C -4.3164 -0.7563 2.6454

Structure: CC(=O)C(F)(F)c1cnc([C@@H](NC(F)(F)F)[C@@H](C)N(C)C)[nH]1

39
C12H17F5N4O
F -0.3171 2.0799 3.3466
H -1.6528 -1.6563 0.1904
H 1.2123 -2.9983 0.1252
H -1.4954 -2.0090 -2.8416
H 3.2091 3.4929 2.0438
H 0.6443 -0.9154 -1.6273
F 0.8709 -3.1045 -2.9729
H -0.6098 0.4100 -2.6901
C -1.5818 0.6282 -2.2518
C -2.9916 0.3500 -0.3474
N -1.6670 0.0983 -0.8966
H -3.7881 -0.1638 -0.9013
H -3.1941 1.4195 -0.3810
H 2.5759 -0.5250 3.0935
N 1.6873 -1.2924 1.2955
H -3.0259 0.0266 0.6918
N 0.7129 -2.8114 -0.7402
H -1.6963 1.7102 -2.2107
C 0.9285 2.0040 2.7994
F 2.6208 -2.3793 -1.9764
H -2.3558 0.2257 -2.9158
H 2.3212 4.8967 1.3851
N 0.4217 0.4747 0.8925
C -1.2917 -1.3245 -0.7866
C 1.5336 -3.1666 -1.8116
H -0.3130 1.0006 0.4325
H -2.9820 -2.0911 -1.8888
C -1.9010 -2.2237 -1.8545
O 0.2796 3.4237 1.0297
C 2.3068 4.0992 2.1202
C 1.1066 0.7389 2.0514
F 1.8131 2.0439 3.8265
H -1.6899 -3.2648 -1.6272
C 0.7990 -0.7539 0.4829
C 0.2484 -1.4236 -0.7440
H 2.2839 4.5077 3.1295
C 1.8902 -0.3598 2.2822
C 1.1042 3.2400 1.8923
F 1.9827 -4.4072 -1.6453

Structure: CC(=O)C(F)(F)c1cnc([C@@H](NC(F)(F)F)[C@H](C)N(C)C)[nH]1

46
C16H24N4O2
N 0.8816 -0.4990 1.7016
C -1.1892 -1.0515 0.6424
H 1.4444 2.2735 -0.6527
C -0.4880 0.9703 -1.3624
H -3.7139 1.8074 -1.9142
H 1.2981 -1.4391 3.4744
H 3.2446 -0.6011 0.9039
C -2.6736 1.5729 -2.1323
C -1.7560 1.7209 -0.9225
H 2.1474 0.2036 -2.5087
H 3.3468 0.9617 2.2770
H 3.7321 2.4573 1.4471
H 2.6717 1.9000 -2.3841
H -4.4433 -4.6778 2.9618
C 1.6715 1.9183 1.3593
C 2.9890 1.9685 2.0755
H -0.4196 -0.0427 -3.2835
N 0.4126 0.5474 -0.2939
H -2.1991 1.2479 -0.0464
H -0.7982 -2.7844 3.5284
C -1.4916 -1.9396 1.6605
O -4.3181 -4.0797 2.2216
C 3.1987 -0.5272 -0.1752
H -3.4269 -2.4909 0.7490
O 0.6741 2.4455 1.7976
H -2.7793 -0.0806 -3.5796
C 1.6120 1.3602 -0.0768
H -1.8918 -0.9203 -0.1628
H 2.4710 -1.2664 -0.5359
H 0.1001 1.6707 -1.9527
H 2.8578 2.5103 3.0070
H -0.7509 -1.1344 -1.9604
C -0.9622 -0.1385 -2.3432
H -2.3446 2.2415 -2.9316
N -3.0754 -3.5082 2.4971
N 2.8583 0.8262 -0.5935
H 4.1738 -0.7743 -0.5933
C -0.5896 -2.1048 2.7177
C -2.7583 -2.6700 1.5879
H -1.5344 2.7521 -0.6541
C -2.4642 0.1149 -2.5565
C 0.5681 -1.3569 2.6785
H 3.8688 0.6025 -2.4018
C 2.8786 0.8845 -2.0479
C 0.0257 -0.3350 0.6882
H -3.0586 -0.5354 -1.9105

Structure: CC(=O)[C@@H](N(C)C)N(c1cc(/C=N/O)ccn1)C1CCCC1